# Isomers of C17H19NO3 (computed, isolated molecules, 298.15 K, from a machine-learned potential, ±1.3 kJ/mol)

isomer: ΔH relative to the lowest isomer listed (kJ/mol)
O=C(C[C@H]1CCC[C@@H](Oc2ccccc2)C1)c1ncco1: 0.0
O=C(C[C@H]1CCC[C@H](Oc2ccccc2)C1)c1ncco1: 2.4